Relaxed molecules, calculated positions (Å). Atoms in no particular order

atom x y z
C1 -0.496 0.477 -0.696
H2 -1.356 3.497 0.098
H3 -0.647 4.415 -1.230
O4 -0.685 -1.391 0.477
C5 -1.032 3.435 -0.941
Cl6 -1.375 -5.775 2.859
H7 -1.867 -3.024 2.136
C8 -0.972 -3.398 1.636
H9 2.206 3.387 -0.284
C10 1.740 2.427 -0.055
H11 1.219 2.965 -3.287
H12 0.047 -3.999 3.443
H13 -1.301 -3.836 0.695
H14 1.531 1.239 -3.105
C15 0.786 2.021 -2.955
H16 0.597 -4.840 1.994
C17 -0.062 -2.230 1.349
H18 2.489 1.644 -0.177
Si19 0.282 2.131 -1.163
H20 1.440 2.432 0.992
N21 0.062 -0.190 0.239
H22 -1.391 0.072 -1.175
C23 -0.268 -4.422 2.497
H24 -1.907 3.229 -1.558
O25 1.029 -2.070 1.813
H26 -0.067 1.802 -3.598

Bonds of each atom but hydrogen, with their lengths:
C1: Si19 1.887, N21 1.277, H22 1.093
O4: C17 1.361, N21 1.434
C5: H2 1.090, H3 1.092, Si19 1.864, H24 1.090
Cl6: C23 1.785
C8: H7 1.091, H13 1.089, C17 1.508, C23 1.512
C10: H9 1.091, H18 1.090, Si19 1.855, H20 1.089
C15: H11 1.090, H14 1.090, Si19 1.865, H26 1.090
C17: O4 1.361, C8 1.508, O25 1.196
Si19: C1 1.887, C5 1.864, C10 1.855, C15 1.865
N21: C1 1.277, O4 1.434
C23: Cl6 1.785, C8 1.512, H12 1.083, H16 1.084
O25: C17 1.196

Double bonds: C1=N21, C17=O25

SMILES: C[Si](C)(C)/C=N/OC(=O)CCCl

Atoms in the order of the SMILES: C10, Si19, C5, C15, C1, N21, O4, C17, O25, C8, C23, Cl6


atom x y z
P1 0.852 0.114 3.104
H2 -1.394 -0.063 2.117
H3 -2.228 -2.500 -1.931
H4 1.544 1.042 -3.028
H5 -0.185 1.455 4.838
C6 -1.402 -1.658 -3.827
H7 -0.539 2.141 3.235
H8 -1.234 -0.961 3.643
C9 0.025 -0.375 -2.667
C10 0.884 0.336 0.288
C11 1.415 0.856 -0.954
C12 -0.364 -0.686 -3.940
C13 1.035 0.544 -2.212
O14 -0.715 -1.099 -1.776
C15 -0.739 -0.705 2.707
C16 0.227 1.673 3.853
H17 -1.946 -2.135 -4.622
H18 -0.557 -1.629 2.162
C19 1.339 0.749 1.487
C20 -1.572 -1.868 -2.499
H21 0.097 -0.403 0.230
H22 1.055 2.369 3.984
H23 2.140 1.485 1.507
H24 0.049 -0.266 -4.839
H25 2.210 1.585 -0.855

Bonds of each atom but hydrogen, with their lengths:
P1: C15 1.833, C16 1.839, C19 1.804
C6: C12 1.427, H17 1.075, C20 1.355
C9: C12 1.367, C13 1.439, O14 1.366
C10: C11 1.447, C19 1.347, H21 1.081
C11: C10 1.447, C13 1.351, H25 1.083
C12: C6 1.427, C9 1.367, H24 1.075
C13: H4 1.083, C9 1.439, C11 1.351
O14: C9 1.366, C20 1.360
C15: P1 1.833, H2 1.091, H8 1.089, H18 1.088
C16: P1 1.839, H5 1.090, H7 1.090, H22 1.090
C19: P1 1.804, C10 1.347, H23 1.088
C20: H3 1.073, C6 1.355, O14 1.360

Double bonds: C10=C19, C11=C13
Aromatic bonds: C6:C12, C6:C20, C9:C12, C9:O14, O14:C20

SMILES: CP(C)/C=C/C=C\c1ccco1

Atoms in the order of the SMILES: C16, P1, C15, C19, C10, C11, C13, C9, C12, C6, C20, O14


atom x y z
H1 2.749 -0.628 -0.317
H2 0.819 0.820 1.736
H3 1.756 -3.941 2.167
C4 -0.743 -1.306 -0.509
H5 -1.943 1.235 -0.510
O6 0.740 4.092 -1.020
H7 -1.884 0.598 -3.530
H8 -4.147 -0.215 -3.100
H9 3.733 -1.303 0.983
H10 2.445 -2.813 3.333
C11 -2.303 0.635 -2.531
C12 -3.536 0.182 -2.302
C13 1.060 0.000 2.413
C14 -0.874 2.559 -1.811
H15 2.979 -2.374 -0.200
H16 -3.962 0.203 -1.308
H17 1.080 4.499 -0.212
C18 2.836 -1.461 0.380
S19 0.037 0.095 -1.223
H20 0.237 -0.101 3.121
O21 -0.509 3.050 0.521
C22 1.584 -2.999 2.690
C23 -1.416 1.179 -1.463
Si24 1.334 -1.594 1.484
H25 -0.765 -2.900 0.781
C26 -0.214 3.224 -0.631
H27 -0.176 2.515 -2.647
H28 1.954 0.274 2.977
H29 0.711 -3.126 3.332
H30 -1.701 3.205 -2.117
C31 -0.206 -2.011 0.498
H32 -1.674 -1.591 -0.989

Bonds of each atom but hydrogen, with their lengths:
C4: S19 1.755, C31 1.341, H32 1.086
O6: H17 0.966, C26 1.347
C11: H7 1.084, C12 1.333, C23 1.491
C12: H8 1.081, C11 1.333, H16 1.082
C13: H2 1.090, H20 1.090, Si24 1.865, H28 1.092
C14: C23 1.523, C26 1.507, H27 1.090, H30 1.093
C18: H1 1.090, H9 1.092, H15 1.091, Si24 1.869
S19: C4 1.755, C23 1.829
O21: C26 1.202
C22: H3 1.091, H10 1.091, Si24 1.868, H29 1.091
C23: H5 1.090, C11 1.491, C14 1.523, S19 1.829
Si24: C13 1.865, C18 1.869, C22 1.868, C31 1.876
C26: O6 1.347, C14 1.507, O21 1.202
C31: C4 1.341, Si24 1.876, H25 1.088

Double bonds: C4=C31, C11=C12, O21=C26

SMILES: C=C[C@H](CC(=O)O)S/C=C\[Si](C)(C)C

Atoms in the order of the SMILES: C12, C11, C23, C14, C26, O21, O6, S19, C4, C31, Si24, C18, C22, C13


atom x y z
C1 0.569 -0.645 -0.128
H2 -2.487 2.027 -1.047
H3 2.591 -0.818 0.760
Si4 0.516 -2.628 2.007
H5 1.506 -3.370 1.195
H6 1.133 1.905 -0.891
H7 -0.234 -0.210 1.866
H8 -2.364 3.201 -2.379
H9 0.761 -1.531 -0.723
H10 0.935 -2.670 3.424
C11 0.118 1.589 -1.085
C12 0.437 -0.899 1.367
H13 1.811 0.808 0.997
O14 -0.591 2.592 -1.656
C15 1.676 -0.243 0.790
C16 -0.308 0.361 -0.773
H17 -0.793 -3.303 1.893
H18 -1.323 0.056 -0.993
C19 -1.941 2.298 -1.952
H20 -2.014 1.481 -2.672

Bonds of each atom but hydrogen, with their lengths:
C1: H9 1.084, C12 1.522, C15 1.493, C16 1.482
Si4: H5 1.480, H10 1.478, C12 1.845, H17 1.477
C11: H6 1.081, O14 1.355, C16 1.337
C12: C1 1.522, Si4 1.845, H7 1.083, C15 1.516
O14: C11 1.355, C19 1.413
C15: C1 1.493, H3 1.081, C12 1.516, H13 1.080
C16: C1 1.482, C11 1.337, H18 1.082
C19: H2 1.091, H8 1.085, O14 1.413, H20 1.091

Double bond: C11=C16

SMILES: CO/C=C/[C@H]1C[C@@H]1[SiH3]

Atoms in the order of the SMILES: C19, O14, C11, C16, C1, C15, C12, Si4


atom x y z
H1 -2.380 2.095 -0.302
H2 0.718 -5.925 0.149
H3 0.984 1.593 1.102
H4 -1.152 -0.118 -0.048
H5 -1.416 3.500 -0.796
C6 1.063 -3.745 0.670
C7 0.045 2.069 0.830
N8 -0.292 1.761 -0.549
H9 -1.760 2.219 -1.963
H10 -0.733 1.726 1.530
H11 1.714 -0.010 -1.220
C12 1.288 -2.383 1.034
H13 0.157 3.146 0.941
C14 1.103 -1.378 0.206
C15 -1.529 2.424 -0.919
C16 0.900 -0.374 -0.602
C17 0.881 -4.907 0.399
C18 -0.423 0.325 -0.745
H19 1.628 -2.186 2.044
H20 -0.795 0.164 -1.759

Bonds of each atom but hydrogen, with their lengths:
C6: C12 1.428, C17 1.207
C7: H3 1.087, N8 1.453, H10 1.101, H13 1.088
N8: C7 1.453, C15 1.451, C18 1.455
C12: C6 1.428, C14 1.315, H19 1.084
C14: C12 1.315, C16 1.305
C15: H1 1.101, H5 1.089, N8 1.451, H9 1.089
C16: H11 1.085, C14 1.305, C18 1.503
C17: H2 1.061, C6 1.207
C18: H4 1.102, N8 1.455, C16 1.503, H20 1.092

Double bonds: C12=C14, C14=C16
Triple bond: C6#C17

SMILES: C#CC=C=CCN(C)C

Atoms in the order of the SMILES: C17, C6, C12, C14, C16, C18, N8, C15, C7


atom x y z
C1 -0.600 0.132 -1.313
C2 -1.649 1.447 2.270
H3 -1.055 2.101 2.904
C4 -2.485 1.341 -0.174
C5 0.709 0.521 -1.555
H6 0.906 1.518 -1.922
O7 2.491 -2.577 -0.652
H8 0.616 -1.210 2.364
H9 2.781 -0.016 -1.549
O10 -0.764 2.829 0.545
H11 4.135 -1.359 -0.303
C12 -1.562 1.964 0.848
H13 3.956 -1.940 -1.977
H14 -2.484 0.618 -2.184
O15 -1.395 2.298 -2.118
H16 -0.973 2.830 -1.431
H17 4.434 -3.067 -0.688
C18 -0.830 -1.175 -0.866
C19 -1.766 1.085 -1.507
C20 0.214 -2.054 -0.658
C21 -1.130 0.011 2.321
O22 -1.901 -0.922 2.303
C23 1.777 -0.354 -1.348
C24 0.362 -0.156 2.348
H25 0.792 0.314 1.460
H26 -2.690 1.430 2.586
H27 -2.908 0.418 0.226
C28 3.826 -2.201 -0.924
H29 0.038 -3.061 -0.308
H30 -3.308 2.038 -0.348
C31 1.529 -1.646 -0.895
H32 0.777 0.351 3.219
H33 -1.841 -1.511 -0.671

Bonds of each atom but hydrogen, with their lengths:
C1: C5 1.387, C18 1.400, C19 1.518
C2: H3 1.087, C12 1.516, C21 1.528, H26 1.088
C4: C12 1.511, C19 1.536, H27 1.091, H30 1.092
C5: C1 1.387, H6 1.081, C23 1.396
O7: C28 1.413, C31 1.361
O10: C12 1.215
C12: C2 1.516, C4 1.511, O10 1.215
O15: H16 0.966, C19 1.408
C18: C1 1.400, C20 1.381, H33 1.083
C19: C1 1.518, C4 1.536, H14 1.092, O15 1.408
C20: C18 1.381, H29 1.081, C31 1.397
C21: C2 1.528, O22 1.210, C24 1.502
O22: C21 1.210
C23: C5 1.396, H9 1.078, C31 1.391
C24: H8 1.084, C21 1.502, H25 1.093, H32 1.090
C28: O7 1.413, H11 1.091, H13 1.093, H17 1.084
C31: O7 1.361, C20 1.397, C23 1.391

Double bonds: O10=C12, C21=O22
Aromatic bonds: C1:C5, C1:C18, C5:C23, C18:C20, C20:C31, C23:C31

SMILES: COc1ccc([C@H](O)CC(=O)CC(C)=O)cc1

Atoms in the order of the SMILES: C28, O7, C31, C20, C18, C1, C19, O15, C4, C12, O10, C2, C21, C24, O22, C5, C23